Conformers, calculated (gas phase, atoms numbered as in the SMILES, hydrogens last, ±0.4 kJ/mol):

C[S@](=O)[C@H](Cc1ccc(N)cc1)N=O

| conformer | shape | relative energy (kJ/mol) |
| --- | --- | --- |
| 1 | C1-S2-C4-C5 168°; S2-C4-C5-C6 66°; C4-C5-C6-C7 -97°; C8-C9-N10-H23 -156°; S2-C4-N13-O14 99° | 0.0 |
| 2 | C1-S2-C4-C5 170°; S2-C4-C5-C6 65°; C4-C5-C6-C7 80°; C8-C9-N10-H23 -157°; S2-C4-N13-O14 98° | 0.3 |
| 3 | C1-S2-C4-C5 65°; S2-C4-C5-C6 159°; C4-C5-C6-C7 -89°; C8-C9-N10-H23 27°; S2-C4-N13-O14 -91° | 3.0 |
| 4 | C1-S2-C4-C5 174°; S2-C4-C5-C6 172°; C4-C5-C6-C7 -80°; C8-C9-N10-H23 157°; S2-C4-N13-O14 95° | 3.8 |
| 5 | C1-S2-C4-C5 65°; S2-C4-C5-C6 152°; C4-C5-C6-C7 98°; C8-C9-N10-H23 -156°; S2-C4-N13-O14 123° | 5.5 |

C[S@](=O)[C@@H](Cc1ccc(N)cc1)N=O

| conformer | shape | relative energy (kJ/mol) |
| --- | --- | --- |
| 1 | C1-S2-C4-C5 175°; S2-C4-C5-C6 -169°; C4-C5-C6-C7 -93°; C8-C9-N10-H23 -26°; S2-C4-N13-O14 123° | 0.0 |
| 2 | C1-S2-C4-C5 94°; S2-C4-C5-C6 -79°; C4-C5-C6-C7 -74°; C8-C9-N10-H23 -27°; S2-C4-N13-O14 119° | 1.4 |
| 3 | C1-S2-C4-C5 163°; S2-C4-C5-C6 60°; C4-C5-C6-C7 83°; C8-C9-N10-H23 -157°; S2-C4-N13-O14 2° | 2.3 |
| 4 | C1-S2-C4-C5 90°; S2-C4-C5-C6 -76°; C4-C5-C6-C7 -71°; C8-C9-N10-H23 157°; S2-C4-N13-O14 -113° | 2.4 |
| 5 | C1-S2-C4-C5 169°; S2-C4-C5-C6 55°; C4-C5-C6-C7 -95°; C8-C9-N10-H23 156°; S2-C4-N13-O14 114° | 3.0 |